## Computed effects of one substituent (isolated molecules, 298.15 K, machine-learned potential, ±0.02 eV)

### Bond dissociation enthalpy

| substituent | molecule | product | bond dissociation enthalpy (eV) |
| --- | --- | --- | --- |
| amino | NCCCOc1ccccc1 | NCC[CH]Oc1ccccc1 + [H] | 4.169 |
| chloromethyl | ClCCCCOc1ccccc1 | ClCCC[CH]Oc1ccccc1 + [H] | 4.172 |
| tert-butyl | CC(C)(C)CCCOc1ccccc1 | CC(C)(C)CC[CH]Oc1ccccc1 + [H] | 4.179 |
| hydroxy | OCCCOc1ccccc1 | OCC[CH]Oc1ccccc1 + [H] | 4.184 |
| H | CCCOc1ccccc1 | CC[CH]Oc1ccccc1 + [H] | 4.184 |
| bromo | BrCCCOc1ccccc1 | BrCC[CH]Oc1ccccc1 + [H] | 4.191 |

### Proton affinity

| substituent | molecule | product | proton affinity (eV) |
| --- | --- | --- | --- |
| fluoro | CCNCF | CC[NH2+]CF | 9.111 |
| bromo | CCNCBr | CC[NH2+]CBr | 9.146 |
| trifluoromethyl | CCNCC(F)(F)F | CC[NH2+]CC(F)(F)F | 9.276 |
| hydroxy | CCNCO | CC[NH2+]CO | 9.566 |
| ethynyl | C#CCNCC | C#CC[NH2+]CC | 9.630 |
| ethyl | CCCNCC | CCC[NH2+]CC | 9.918 |
| amino | CCNCN | CC[NH2+]CN | 9.922 |
| acetamido | CCNCNC(C)=O | CC[NH2+]CNC(C)=O | 10.012 |

| substituent | molecule | product | proton affinity (eV) |
| --- | --- | --- | --- |
| H | C#CCCC=N | C#CCCC=[NH2+] | 9.591 |
| propynyl | C#CCCC(=N)C#CC | C#CCCC(=[NH2+])C#CC | 9.934 |
| isopropyl | C#CCCC(=N)C(C)C | C#CCCC(=[NH2+])C(C)C | 9.999 |
| cyclobutyl | C#CCCC(=N)C1CCC1 | C#CCCC(=[NH2+])C1CCC1 | 10.034 |
| acetamido | C#CCCC(=N)NC(C)=O | C#CCCC(=[NH2+])NC(C)=O | 10.195 |
| amino | C#CCCC(=N)N | C#CCCC(N)=[NH2+] | 10.240 |